# Bonds broken and formed, calculated (isolated molecules, 298.15 K, bond dissociation enthalpies in kcal/mol, ±0.5 kcal/mol)

ON1CCCCC1 + ClCl -> Cl + ON1CCC(Cl)CC1
Broken: H-C in ON1CCCCC1 99.4, Cl-Cl in ClCl 57.8
Formed: H-Cl in Cl 103.0, C-Cl in ON1CCC(Cl)CC1 85.8
ΔH = 157.2 - 188.8 = -31.6 kcal/mol